# Geometry and vibrations, computed (gas phase, Å, at the energy minimum)

## CC(C)(C)[C@H]1OC[C@@H](CC(N)=O)[C@@H](C(F)(F)F)S1, C11H18F3NO2S

36
CC(C)(C)[C@H]1OC[C@@H](CC(N)=O)[C@@H](C(F)(F)F)S1
C 1.113 -1.431 0.811
H 2.196 -1.114 -1.007
H -1.036 -1.444 1.015
H 1.356 1.253 -1.010
C -0.518 2.302 -2.682
C -0.178 -2.011 1.375
H 0.866 3.642 -0.738
H -0.316 -3.041 1.045
H -2.703 2.637 -1.053
C 1.229 -1.530 -0.714
S -0.066 -0.583 -1.570
F 0.046 -3.540 -1.231
H -2.139 1.654 0.304
F 2.078 -3.714 -0.537
H -0.796 4.232 -0.800
F 1.672 -2.976 -2.519
H 1.228 0.140 2.283
C -0.166 3.402 -0.478
O 0.256 0.861 0.670
H -0.237 3.311 0.604
H -0.876 1.429 -3.226
N -1.386 -2.130 3.468
C 1.279 0.034 1.203
H -2.427 0.908 -1.272
C -0.161 -2.038 2.891
C 0.327 0.995 -0.723
H -2.227 -2.102 2.925
H -1.443 -2.184 4.468
C 1.246 -2.948 -1.253
H 0.512 2.492 -2.987
C -2.060 1.803 -0.771
O 0.864 -2.014 3.546
H -1.123 3.158 -2.981
C -0.619 2.115 -1.170
H 1.955 -1.969 1.252
H 2.256 0.399 0.862

Harmonic vibrations (cm^-1): 26, 42, 47, 49, 74, 102, 113, 127, 141, 179, 199, 207, 220, 242, 260, 267, 276, 293, 316, 343, 369, 376, 396, 415, 439, 476, 498, 515, 536, 547, 570, 635, 642, 689, 718, 759, 791, 802, 868, 884, 905, 940, 956, 958, 967, 968, 1010, 1016, 1051, 1062, 1077, 1100, 1132, 1138, 1174, 1207, 1216, 1221, 1244, 1265, 1276, 1289, 1294, 1303, 1314, 1352, 1363, 1380, 1400, 1400, 1404, 1409, 1433, 1437, 1471, 1484, 1490, 1496, 1507, 1511, 1512, 1528, 1629, 1762, 2971, 2996, 3030, 3032, 3038, 3043, 3064, 3075, 3102, 3106, 3111, 3112, 3118, 3125, 3134, 3140, 3612, 3754
Zero-point energy: 183.1 kcal/mol
Entropy at 298.15 K (vibrations below 60 cm^-1 counted as 60): 597.0 J/(mol K)
Rotational constants (GHz): 0.444, 0.305, 0.213

## CC(C)(C)[C@H]1OCC[C@H]2CCC[C@@H]21, C12H22O

35
CC(C)(C)[C@H]1OCC[C@H]2CCC[C@@H]21
H -1.224 -3.175 1.028
O -0.806 -1.664 -0.225
C 0.680 -0.447 -2.475
C 0.888 1.652 0.667
H -2.012 -1.644 1.445
C -1.075 -2.099 1.095
H 1.544 0.100 -2.096
C 1.490 0.344 2.677
H -2.746 -0.324 -2.066
C 1.660 1.726 2.011
H 1.252 2.513 2.643
H -0.616 0.263 2.310
H 2.365 -0.282 2.489
H 0.652 -0.314 -3.557
H -0.213 -2.054 3.066
H 1.357 0.409 3.756
H -1.658 1.957 -1.622
H 0.096 2.126 -1.730
H 1.486 2.030 -0.161
C 0.520 0.175 0.508
C 0.052 -1.746 2.052
H -0.019 2.257 0.714
C 0.289 -0.254 1.960
H -1.579 0.227 0.059
C -1.806 -0.631 -2.530
H -0.841 1.750 -3.169
H 0.958 -2.285 1.762
H 2.711 1.961 1.850
H -1.730 -1.713 -2.457
C -0.669 -0.247 -0.348
C -0.758 1.563 -2.098
H 1.394 -0.376 0.144
C -0.620 0.060 -1.855
H -1.843 -0.351 -3.584
H 0.820 -1.506 -2.262

Harmonic vibrations (cm^-1): 44, 88, 112, 164, 177, 211, 234, 256, 270, 284, 302, 338, 350, 368, 392, 414, 478, 482, 520, 556, 607, 658, 775, 794, 842, 887, 919, 922, 938, 945, 954, 955, 962, 982, 994, 1027, 1037, 1049, 1062, 1110, 1113, 1133, 1152, 1160, 1187, 1201, 1232, 1250, 1256, 1266, 1286, 1292, 1302, 1308, 1322, 1328, 1342, 1353, 1367, 1369, 1398, 1399, 1401, 1411, 1415, 1430, 1483, 1485, 1490, 1495, 1496, 1502, 1505, 1509, 1514, 1521, 1530, 2929, 2971, 2976, 3017, 3026, 3029, 3030, 3034, 3038, 3044, 3064, 3079, 3089, 3093, 3098, 3100, 3101, 3102, 3116, 3118, 3139, 3144
Zero-point energy: 203.0 kcal/mol
Entropy at 298.15 K (vibrations below 60 cm^-1 counted as 60): 463.7 J/(mol K)
Rotational constants (GHz): 1.182, 0.658, 0.482

## CC(C)(C)[C@H]1OCC[C@@H]2CCC[C@H]21, C12H22O

35
CC(C)(C)[C@H]1OCC[C@@H]2CCC[C@H]21
H -0.576 -2.309 2.067
C 1.509 -0.742 -2.555
H -0.839 2.005 0.197
H -1.825 -0.450 3.064
H 2.134 -0.142 -3.218
C -1.598 1.269 0.456
H 1.208 1.702 -0.132
O 0.173 -2.002 -0.533
H 0.664 0.426 1.587
H -1.867 -0.833 0.536
C 0.993 -2.114 0.618
H 1.921 -1.549 0.488
H -1.086 -0.915 -1.600
H 1.254 -3.169 0.676
H -0.669 1.854 -1.923
H 2.150 -1.421 -1.996
H 2.332 0.343 -0.155
C -1.165 0.343 2.709
C 1.706 0.980 -0.777
H -0.648 0.748 3.578
H -0.725 0.630 -3.192
H 2.367 1.537 -1.442
H -3.048 1.262 2.088
C 0.715 0.178 -1.627
H -1.757 2.422 2.307
C -1.979 1.420 1.947
C 0.281 -1.655 1.881
C -0.064 1.163 -2.506
C -0.316 -0.692 -0.856
C -0.203 -0.235 1.672
H -2.446 1.423 -0.211
C -1.024 -0.145 0.386
H 0.956 -1.735 2.736
H 0.841 -1.349 -3.168
H 0.632 1.752 -3.105

Harmonic vibrations (cm^-1): 64, 90, 138, 145, 208, 212, 251, 258, 270, 298, 308, 333, 342, 365, 397, 412, 454, 487, 554, 580, 622, 706, 764, 780, 824, 861, 896, 912, 922, 933, 949, 952, 961, 978, 993, 1026, 1034, 1051, 1054, 1089, 1119, 1130, 1145, 1176, 1190, 1199, 1233, 1242, 1260, 1270, 1276, 1290, 1304, 1320, 1328, 1338, 1348, 1355, 1376, 1391, 1401, 1403, 1406, 1410, 1418, 1438, 1484, 1484, 1488, 1493, 1494, 1502, 1507, 1512, 1521, 1525, 1525, 2975, 3015, 3025, 3029, 3030, 3033, 3036, 3040, 3044, 3058, 3068, 3077, 3090, 3098, 3099, 3102, 3104, 3109, 3119, 3124, 3131, 3136
Zero-point energy: 203.4 kcal/mol
Entropy at 298.15 K (vibrations below 60 cm^-1 counted as 60): 459.4 J/(mol K)
Rotational constants (GHz): 1.169, 0.699, 0.527